# Conformers, calculated (gas phase, atoms numbered as in the SMILES, hydrogens last, machine-learned potential, ±0.4 kJ/mol)

## CP(C)/C=C/[C@@H](C=O)C1CCC1

{"conformer": "1", "shape": "C1-P2-C4-C5 -131°; C4-C5-C6-C7 112°; C5-C6-C7-O8 114°; C5-C6-C9-C10 171°", "relative_energy_kj_per_mol": 0.00}
{"conformer": "2", "shape": "C1-P2-C4-C5 -131°; C4-C5-C6-C7 -24°; C5-C6-C7-O8 118°; C5-C6-C9-C10 167°", "relative_energy_kj_per_mol": 2.28}
{"conformer": "3", "shape": "C1-P2-C4-C5 -130°; C4-C5-C6-C7 109°; C5-C6-C7-O8 115°; C5-C6-C9-C10 167°", "relative_energy_kj_per_mol": 3.50}
{"conformer": "4", "shape": "C1-P2-C4-C5 -130°; C4-C5-C6-C7 133°; C5-C6-C7-O8 31°; C5-C6-C9-C10 -60°", "relative_energy_kj_per_mol": 8.45}

## CP(C)/C=C\[C@@H](C=O)C1CCC1

{"conformer": "1", "shape": "C1-P2-C4-C5 -135°; C4-C5-C6-C7 121°; C5-C6-C7-O8 113°; C5-C6-C9-C10 67°", "relative_energy_kj_per_mol": 0.00}
{"conformer": "2", "shape": "C1-P2-C4-C5 127°; C4-C5-C6-C7 116°; C5-C6-C7-O8 114°; C5-C6-C9-C10 170°", "relative_energy_kj_per_mol": 0.09}
{"conformer": "3", "shape": "C1-P2-C4-C5 141°; C4-C5-C6-C7 101°; C5-C6-C7-O8 114°; C5-C6-C9-C10 170°", "relative_energy_kj_per_mol": 0.56}
{"conformer": "4", "shape": "C1-P2-C4-C5 127°; C4-C5-C6-C7 120°; C5-C6-C7-O8 114°; C5-C6-C9-C10 167°", "relative_energy_kj_per_mol": 3.08}
{"conformer": "5", "shape": "C1-P2-C4-C5 178°; C4-C5-C6-C7 112°; C5-C6-C7-O8 -117°; C5-C6-C9-C10 169°", "relative_energy_kj_per_mol": 4.01}